Computed proton affinities (gas phase, 298.15 K, machine-learned potential, ±0.4 kcal/mol):

CCB(O)O:

{"ion_formed": "CCB(O)[OH2+]", "atom": "O", "proton_affinity_kcal_per_mol": 182.5}

CCC#N:

{"ion_formed": "CCC#[NH+]", "atom": "N", "proton_affinity_kcal_per_mol": 189.4}

propionic acid, CCC(=O)O:

{"ion_formed": "CCC(O)=[OH+]", "atom": "O", "proton_affinity_kcal_per_mol": 189.7}

CCCC(C)=O:

{"ion_formed": "CCCC(C)=[OH+]", "atom": "O", "proton_affinity_kcal_per_mol": 197.8}

CCCC=O:

{"ion_formed": "CCCC=[OH+]", "atom": "O", "proton_affinity_kcal_per_mol": 187.7}